Calculated isomers (isolated molecules, 298.15 K, from a machine-learned potential, ±0.3 kcal/mol)

C13H21N5O2

isomer	ΔH relative to the lowest isomer listed (kcal/mol)
C=C[C@@H]1C[C@H](C(C)(C)C)OC[C@H]1C(=O)Nc1nn[nH]n1	0.0
C=C[C@@H]1C[C@H](C(C)(C)C)OC[C@@H]1C(=O)Nc1nn[nH]n1	0.7
C=C[C@@H]1C[C@@H](C(C)(C)C)OC[C@H]1C(=O)Nc1nn[nH]n1	1.9
C=C[C@@H]1C[C@@H](C(C)(C)C)OC[C@@H]1C(=O)Nc1nn[nH]n1	2.1

C8H10N6O3S

isomer	ΔH relative to the lowest isomer listed (kcal/mol)
NS(=O)(=O)/C=C/c1nc(OCc2ccn[nH]2)n[nH]1	0.0
NS(=O)(=O)/C=C\c1nc(OCc2ccn[nH]2)n[nH]1	0.8